## Geometry, computed (gas phase, Å, at the energy minimum)

22
C10H9NO2
C 0.942 4.326 0.520
C 0.620 -2.908 0.332
H 1.091 4.334 1.597
H 0.353 5.183 0.213
O 0.957 1.993 0.508
C 1.248 -0.399 0.662
H 1.498 -3.329 0.803
H -1.279 1.044 -0.693
O -0.822 3.013 -0.456
C -1.692 -1.827 -0.911
C -0.700 -1.006 -0.381
N -0.624 0.369 -0.343
H -0.250 -4.802 -0.128
C 0.232 3.071 0.121
H 1.922 4.354 0.049
C 0.459 -1.519 0.242
C -1.507 -3.195 -0.807
H 2.195 -0.400 1.171
H -2.572 -1.414 -1.384
C -0.362 -3.729 -0.192
H -2.256 -3.864 -1.207
C 0.546 0.706 0.284

Structure: CC(=O)Oc1cc2ccccc2[nH]1